A distorted molecule: calculated positions (Å), relaxed positions (Å), forces (kcal/mol/Å, ±0.2) and work on the way back, half of force times distance (kcal/mol); atoms in the order of the SMILES, hydrogens last

# FC(F)(F)OCBc1ccc(C(F)(F)F)cc1

F1: at (-4.462, -1.625, 0.454); relaxed (-4.517, -1.620, 0.463); force (-19.0, 1.0, -13.2); work (0.5)
C2: at (-3.676, -1.160, 1.389); relaxed (-3.698, -1.105, 1.388); force (-37.1, 73.5, 33.9); work (2.4)
F3: at (-4.108, 0.100, 1.847); relaxed (-4.174, 0.072, 1.753); force (2.0, -40.1, -27.8); work (1.8)
F4: at (-3.800, -1.928, 2.430); relaxed (-3.752, -1.926, 2.444); force (4.3, -29.0, 22.3); work (0.2)
O5: at (-2.466, -0.956, 0.974); relaxed (-2.453, -0.932, 0.933); force (15.8, 64.1, 8.3); work (0.7)
C6: at (-1.774, -2.038, 0.585); relaxed (-1.790, -2.139, 0.506); force (-7.0, -90.8, -69.5); work (7.4)
B7: at (-0.369, -1.927, -0.062); relaxed (-0.356, -1.932, -0.077); force (23.0, 38.5, 6.1); work (0.0)
C8: at (0.514, -0.600, -0.264); relaxed (0.447, -0.629, -0.251); force (-160.1, -14.0, 50.4); work (5.9)
C9: at (1.691, -0.680, -0.789); relaxed (1.723, -0.720, -0.832); force (93.6, -135.1, -59.7); work (5.5)
C10: at (2.489, 0.324, -1.036); relaxed (2.518, 0.401, -1.027); force (62.4, 144.7, -0.3); work (6.5)
C11: at (2.035, 1.639, -0.643); relaxed (2.036, 1.643, -0.633); force (0.0, -1.9, 2.0); work (0.0)
C12: at (2.885, 2.935, -0.947); relaxed (2.854, 2.884, -0.856); force (-21.6, -55.9, 98.9); work (6.3)
F13: at (2.825, 3.695, 0.239); relaxed (2.845, 3.678, 0.221); force (0.4, -7.0, -39.6); work (0.4)
F14: at (2.358, 3.588, -1.913); relaxed (2.371, 3.607, -1.875); force (-3.6, 31.5, -31.4); work (-0.3)
F15: at (4.173, 2.699, -1.133); relaxed (4.129, 2.607, -1.138); force (-0.8, 1.4, -13.8); work (0.0)
C16: at (0.746, 1.813, 0.031); relaxed (0.776, 1.771, -0.055); force (86.1, -119.4, -84.2); work (7.4)
C17: at (-0.030, 0.664, 0.070); relaxed (-0.011, 0.645, 0.133); force (-17.3, 9.2, 52.8); work (1.4)
H18: at (-1.766, -2.779, 1.373); relaxed (-1.725, -2.834, 1.350); force (6.5, -9.4, 7.8); work (0.3)
H19: at (-2.413, -2.610, -0.268); relaxed (-2.401, -2.638, -0.253); force (31.5, 22.5, 33.6); work (0.1)
H20: at (0.136, -2.946, -0.371); relaxed (0.156, -2.954, -0.424); force (-0.4, -8.1, -2.3); work (0.1)
H21: at (2.134, -1.689, -1.121); relaxed (2.094, -1.691, -1.132); force (-23.6, 29.0, 16.9); work (0.4)
H22: at (3.517, 0.231, -1.431); relaxed (3.497, 0.316, -1.471); force (-20.4, -0.7, 2.3); work (0.1)
H23: at (0.461, 2.724, 0.244); relaxed (0.419, 2.745, 0.246); force (-37.6, 100.3, 32.5); work (1.9)
H24: at (-0.993, 0.727, 0.652); relaxed (-0.986, 0.749, 0.582); force (22.9, -4.3, -25.9); work (0.9)

Sum of the work: 49.9 kcal/mol. Energy above the relaxed shape: 49.4 kcal/mol